# Conformers of COCC(=O)O/N=C\CF (calculated, gas phase, atoms numbered as in the SMILES, hydrogens last, ±0.4 kJ/mol)

{"conformer": "1", "shape": "C1-O2-C3-C4 -76°; O2-C3-C4-O5 2°; C3-C4-O6-N7 0°; C4-O6-N7-C8 178°; N7-C8-C9-F10 -179°", "energy_above_the_lowest_kj_per_mol": 0.0}
{"conformer": "2", "shape": "C1-O2-C3-C4 76°; O2-C3-C4-O5 -6°; C3-C4-O6-N7 176°; C4-O6-N7-C8 174°; N7-C8-C9-F10 -179°", "energy_above_the_lowest_kj_per_mol": 3.6}
{"conformer": "3", "shape": "C1-O2-C3-C4 -73°; O2-C3-C4-O5 160°; C3-C4-O6-N7 -179°; C4-O6-N7-C8 179°; N7-C8-C9-F10 179°", "energy_above_the_lowest_kj_per_mol": 4.7}
{"conformer": "4", "shape": "C1-O2-C3-C4 71°; O2-C3-C4-O5 -155°; C3-C4-O6-N7 -178°; C4-O6-N7-C8 -172°; N7-C8-C9-F10 180°", "energy_above_the_lowest_kj_per_mol": 4.8}
{"conformer": "5", "shape": "C1-O2-C3-C4 179°; O2-C3-C4-O5 0°; C3-C4-O6-N7 -1°; C4-O6-N7-C8 179°; N7-C8-C9-F10 -179°", "energy_above_the_lowest_kj_per_mol": 6.2}